# Calculated acidities (isolated molecules, 298.15 K, ±0.02 eV)

## C#CCC=NCS

ion formed    atom  deprotonation enthalpy (eV)
C#CCC=NC[S-]  S     15.063
[C-]#CCC=NCS  C     16.035

## COC(=O)COCOCS(C)=O

ion formed               atom  deprotonation enthalpy (eV)
COC(=O)[CH-]OCOCS(C)=O   C     15.497
COC(=O)COCO[CH-]S(C)=O   C     15.970
[CH2-]S(=O)COCOCC(=O)OC  C     15.997

## CSC=C(C1CC1)S(C)(=O)=O

ion formed                   atom  deprotonation enthalpy (eV)
[CH2-]S(=O)(=O)C(=CSC)C1CC1  C     15.805

## CS(=O)(=O)c1nnc[nH]1

ion formed                 atom  deprotonation enthalpy (eV)
CS(=O)(=O)c1nnc[n-]1       N     13.926
[CH2-]S(=O)(=O)c1nnc[nH]1  C     15.337

## CCN=CCO

ion formed  atom  deprotonation enthalpy (eV)
CCN=CC[O-]  O     16.251

## CCC(C)(O)O

ion formed     atom  deprotonation enthalpy (eV)
CCC(C)([O-])O  O     15.780

## CN(C)c1ccc(N)cc1

ion formed            atom  deprotonation enthalpy (eV)
CN(C)c1ccc([NH-])cc1  N     15.952

## CC(C)CCCCC(=O)O

ion formed           atom  deprotonation enthalpy (eV)
CC(C)CCCCC(=O)[O-]   O     14.976
CC(C)CCC[CH-]C(=O)O  C     15.942